**Calculated conformers (gas phase, atoms numbered as in the SMILES, hydrogens last, from a machine-learned potential, ±0.1 kcal/mol)**

N#CCO/C=C/c1ccc(C#N)cc1

conformer: shape, relative energy (kcal/mol)
1: C2-C3-O4-C5 71°; C3-O4-C5-C6 -4°; C5-C6-C7-C8 -25°, 0.00
2: C2-C3-O4-C5 -65°; C3-O4-C5-C6 -173°; C5-C6-C7-C8 17°, 1.46
3: C2-C3-O4-C5 -66°; C3-O4-C5-C6 175°; C5-C6-C7-C8 -12°, 1.66
4: C2-C3-O4-C5 69°; C3-O4-C5-C6 -163°; C5-C6-C7-C8 -160°, 1.67
5: C2-C3-O4-C5 173°; C3-O4-C5-C6 158°; C5-C6-C7-C8 159°, 2.84

N#CCO/C=C\c1ccc(C#N)cc1

1: C2-C3-O4-C5 -67°; C3-O4-C5-C6 -176°; C5-C6-C7-C8 178°, 0.00
2: C2-C3-O4-C5 180°; C3-O4-C5-C6 -177°; C5-C6-C7-C8 176°, 0.92